Conformers (calculated, gas phase, atoms numbered as in the SMILES, hydrogens last, ±0.4 kJ/mol):

CS(=O)(=O)CC(=O)OC[SiH3]

conformer,shape,energy above the lowest (kJ/mol)
1,C1-S2-C5-C6 -71°; S2-C5-C6-O7 76°; C5-C6-O8-C9 173°; C6-O8-C9-Si10 -85°,0.0
2,C1-S2-C5-C6 70°; S2-C5-C6-O7 -70°; C5-C6-O8-C9 -176°; C6-O8-C9-Si10 -178°,1.2
3,C1-S2-C5-C6 70°; S2-C5-C6-O7 -71°; C5-C6-O8-C9 -177°; C6-O8-C9-Si10 -87°,2.7
4,C1-S2-C5-C6 -83°; S2-C5-C6-O7 -114°; C5-C6-O8-C9 -173°; C6-O8-C9-Si10 83°,6.5

CC(C)(C)Oc1c[nH]c(C(N)=O)c1C(C)(C)C

conformer,shape,energy above the lowest (kJ/mol)
1,C1-C2-O5-C6 -167°; C2-O5-C6-C7 -72°; N8-C9-C10-N11 175°; C9-C10-N11-H29 -174°; C9-C13-C14-C15 -170°,0.0
2,C1-C2-O5-C6 50°; C2-O5-C6-C7 75°; N8-C9-C10-N11 26°; C9-C10-N11-H29 174°; C9-C13-C14-C15 46°,2.8
3,C1-C2-O5-C6 -51°; C2-O5-C6-C7 -26°; N8-C9-C10-N11 -38°; C9-C10-N11-H29 -175°; C9-C13-C14-C15 121°,9.3

C=Cc1cc(SC)cc(C(=O)O)c1

conformer,shape,energy above the lowest (kJ/mol)
1,C1-C2-C3-C4 -177°; C4-C5-S6-C7 180°; C8-C9-C10-O11 0°; C9-C10-O12-H22 -180°,0.0
2,C1-C2-C3-C4 13°; C4-C5-S6-C7 179°; C8-C9-C10-O11 -1°; C9-C10-O12-H22 180°,0.8
3,C1-C2-C3-C4 173°; C4-C5-S6-C7 -60°; C8-C9-C10-O11 -1°; C9-C10-O12-H22 180°,7.5
4,C1-C2-C3-C4 -178°; C4-C5-S6-C7 -179°; C8-C9-C10-O11 20°; C9-C10-O12-H22 7°,24.4

CC(C)(C)/C=N/C(=O)CCCO

conformer,shape,energy above the lowest (kJ/mol)
1,C1-C2-C5-N6 -121°; C5-N6-C7-O8 47°; N6-C7-C9-C10 -83°; C7-C9-C10-C11 74°; C9-C10-C11-O12 -74°; hydrogen bond O12-H···N6 1.95 Å,0.0
2,C1-C2-C5-N6 -121°; C5-N6-C7-O8 50°; N6-C7-C9-C10 177°; C7-C9-C10-C11 85°; C9-C10-C11-O12 -51°; hydrogen bond O12-H···O8 2.06 Å,0.9
3,C1-C2-C5-N6 -120°; C5-N6-C7-O8 -52°; N6-C7-C9-C10 -174°; C7-C9-C10-C11 72°; C9-C10-C11-O12 60°,3.8
4,C1-C2-C5-N6 124°; C5-N6-C7-O8 -35°; N6-C7-C9-C10 -31°; C7-C9-C10-C11 98°; C9-C10-C11-O12 -57°; hydrogen bond O12-H···N6 1.92 Å,6.5